Bond strengths (calculated, isolated molecules, 298.15 K, ±0.5 kcal/mol)

**C=CN(C)CC(C)=O**

| bond | radicals formed | bond dissociation enthalpy (kcal/mol) |
| --- | --- | --- |
| C-N | C=C[N]C + [CH2]C(C)=O | 63.5 |
| C-N | C=C[N]CC(C)=O + methyl radical ([CH3]) | 69.1 |
| C-C | [CH2]N(C)C=C + acetyl radical (C[C]=O) | 73.1 |
| C-H | C=CN(C)[CH]C(C)=O + hydrogen atom ([H]) | 77.8 |
| C-C | C=CN(C)C[C]=O + methyl radical ([CH3]) | 83.5 |
| C-H | [CH2]N(C=C)CC(C)=O + hydrogen atom ([H]) | 90.6 |
| C-N | vinyl radical ([CH]=C) + C[N]CC(C)=O | 95.6 |
| C-H | [CH2]C(=O)CN(C)C=C + hydrogen atom ([H]) | 95.9 |
| C-H | C=[C]N(C)CC(C)=O + hydrogen atom ([H]) | 107.2 |
| C-H | [CH]=CN(C)CC(C)=O + hydrogen atom ([H]) | 113.3 |

**C=CN(C)CC(C)C**

| bond | radicals formed | bond dissociation enthalpy (kcal/mol) |
| --- | --- | --- |
| C-N | C=C[N]CC(C)C + methyl radical ([CH3]) | 68.7 |
| C-N | C=C[N]C + [CH2]C(C)C | 70.4 |
| C-C | [CH2]N(C)C=C + isopropyl radical (C[CH]C) | 78.7 |
| C-C | C=CN(C)C[CH]C + methyl radical ([CH3]) | 88.7 |
| C-H | [CH2]N(C=C)CC(C)C + hydrogen atom ([H]) | 90.8 |
| C-H | C=CN(C)[CH]C(C)C + hydrogen atom ([H]) | 91.7 |
| C-N | vinyl radical ([CH]=C) + C[N]CC(C)C | 95.3 |
| C-H | C=CN(C)C[C](C)C + hydrogen atom ([H]) | 97.0 |
| C-H | [CH2]C(C)CN(C)C=C + hydrogen atom ([H]) | 101.7 |
| C-H | C=[C]N(C)CC(C)C + hydrogen atom ([H]) | 106.6 |
| C-H | [CH]=CN(C)CC(C)C + hydrogen atom ([H]) | 113.0 |

**C=CN(C)CC(F)F**

| bond | radicals formed | bond dissociation enthalpy (kcal/mol) |
| --- | --- | --- |
| C-N | C=C[N]CC(F)F + methyl radical ([CH3]) | 68.8 |
| C-N | C=C[N]C + [CH2]C(F)F | 71.1 |
| C-C | [CH2]N(C)C=C + F[CH]F | 85.0 |
| C-H | C=CN(C)[CH]C(F)F + hydrogen atom ([H]) | 91.4 |
| C-H | [CH2]N(C=C)CC(F)F + hydrogen atom ([H]) | 92.3 |
| C-N | vinyl radical ([CH]=C) + C[N]CC(F)F | 95.5 |
| C-H | C=CN(C)C[C](F)F + hydrogen atom ([H]) | 101.4 |
| C-H | C=[C]N(C)CC(F)F + hydrogen atom ([H]) | 107.1 |
| C-H | [CH]=CN(C)CC(F)F + hydrogen atom ([H]) | 112.9 |
| C-F | C=CN(C)C[CH]F + fluorine atom ([F]) | 120.9 |

**C=CN(C)CC1CO1**

| bond | radicals formed | bond dissociation enthalpy (kcal/mol) |
| --- | --- | --- |
| C-N | C=C[N]C + [CH2]C1CO1 | 67.7 |
| C-N | C=C[N]CC1CO1 + methyl radical ([CH3]) | 69.8 |
| C-C | [CH2]N(C)C=C + [CH]1CO1 | 86.5 |
| C-H | C=CN(C)[CH]C1CO1 + hydrogen atom ([H]) | 91.4 |
| C-H | [CH2]N(C=C)CC1CO1 + hydrogen atom ([H]) | 92.0 |
| C-N | vinyl radical ([CH]=C) + C[N]CC1CO1 | 96.2 |
| C-H | C=CN(C)C[C]1CO1 + hydrogen atom ([H]) | 102.8 |
| C-H | C=CN(C)CC1[CH]O1 + hydrogen atom ([H]) | 103.6 |
| C-H | C=[C]N(C)CC1CO1 + hydrogen atom ([H]) | 106.8 |
| C-H | [CH]=CN(C)CC1CO1 + hydrogen atom ([H]) | 112.9 |

**C=CN(C)CCC**

| bond | radicals formed | bond dissociation enthalpy (kcal/mol) |
| --- | --- | --- |
| C-N | C=C[N]CCC + methyl radical ([CH3]) | 68.7 |
| C-N | C=C[N]C + [CH2]CC | 69.9 |
| C-C | [CH2]N(C)C=C + ethyl radical ([CH2]C) | 79.3 |
| C-C | [CH2]CN(C)C=C + methyl radical ([CH3]) | 89.8 |
| C-H | [CH2]N(C=C)CCC + hydrogen atom ([H]) | 90.6 |
| C-H | C=CN(C)[CH]CC + hydrogen atom ([H]) | 91.2 |
| C-N | vinyl radical ([CH]=C) + CCC[N]C | 95.3 |
| C-H | C=CN(C)C[CH]C + hydrogen atom ([H]) | 98.8 |
| C-H | [CH2]CCN(C)C=C + hydrogen atom ([H]) | 101.4 |
| C-H | C=[C]N(C)CCC + hydrogen atom ([H]) | 106.6 |
| C-H | [CH]=CN(C)CCC + hydrogen atom ([H]) | 113.0 |

**C=CN(C)CCC(C)=O**

| bond | radicals formed | bond dissociation enthalpy (kcal/mol) |
| --- | --- | --- |
| C-N | C=C[N]CCC(C)=O + methyl radical ([CH3]) | 69.1 |
| C-N | C=C[N]C + [CH2]CC(C)=O | 70.0 |
| C-C | [CH2]N(C)C=C + [CH2]C(C)=O | 74.7 |
| C-C | [CH2]CN(C)C=C + acetyl radical (C[C]=O) | 84.0 |
| C-C | C=CN(C)CC[C]=O + methyl radical ([CH3]) | 84.7 |
| C-H | C=CN(C)[CH]CC(C)=O + hydrogen atom ([H]) | 90.5 |
| C-H | [CH2]N(C=C)CCC(C)=O + hydrogen atom ([H]) | 90.8 |
| C-H | C=CN(C)C[CH]C(C)=O + hydrogen atom ([H]) | 92.5 |
| C-N | vinyl radical ([CH]=C) + C[N]CCC(C)=O | 95.2 |
| C-H | [CH2]C(=O)CCN(C)C=C + hydrogen atom ([H]) | 96.4 |
| C-H | C=[C]N(C)CCC(C)=O + hydrogen atom ([H]) | 106.5 |
| C-H | [CH]=CN(C)CCC(C)=O + hydrogen atom ([H]) | 112.4 |